Reaction enthalpies from bond strengths, calculated (gas phase, 298.15 K, bond dissociation enthalpies in kJ/mol, ±2 kJ/mol)

CSc1nc(S)cs1 + CCl -> C + Sc1csc(SCCl)n1; broken H-C in CSc1nc(S)cs1 400, C-Cl in CCl 350; formed H-C in C 438, C-Cl in Sc1csc(SCCl)n1 316; ΔH 750 - 754 = -4 kJ/mol